A distorted molecule: computed forces (eV/Å, ±0.009) and positions (Å); atoms in the order of the SMILES, hydrogens last

CC#Cc1cc(CC(C)=O)n[nH]1:

Energy above the relaxed shape: 0.871 eV

{"atoms": ["C", "C", "C", "C", "C", "C", "C", "C", "C", "O", "N", "N", "H", "H", "H", "H", "H", "H", "H", "H", "H", "H"],
 "forces": [[0.727, 3.568, -3.134], [-2.065, -10.307, 9.17], [1.225, 6.029, -5.372], [0.078, 0.225, -0.203], [-0.096, -0.062, 0.052], [-0.009, 0.009, -0.009], [-0.037, -0.009, 0.018], [0.065, 0.0, 0.008], [-0.021, 0.014, 0.008], [-0.051, 0.001, -0.013], [0.001, 0.02, -0.008], [0.069, -0.046, 0.037], [-0.037, 0.166, -0.213], [0.074, 0.166, -0.183], [0.036, 0.225, -0.132], [0.002, 0.006, -0.001], [0.019, -0.008, -0.011], [-0.001, 0.003, -0.004], [0.0, -0.003, -0.005], [0.011, 0.005, -0.004], [0.004, -0.01, 0.004], [0.002, 0.009, -0.005]],
 "positions": [[1.086, 4.084, -2.848], [0.895, 3.095, -1.968], [0.693, 2.115, -1.094], [0.483, 1.071, -0.159], [-0.668, 0.462, 0.302], [-0.222, -0.496, 1.234], [-1.043, -1.469, 2.016], [-1.563, -2.572, 1.106], [-0.553, -3.596, 0.661], [-2.721, -2.605, 0.759], [1.106, -0.493, 1.339], [1.509, 0.463, 0.489], [0.272, 4.115, -3.567], [2.017, 3.936, -3.392], [1.133, 5.047, -2.342], [-1.678, 0.68, 0.006], [-1.902, -0.976, 2.467], [-0.414, -1.898, 2.796], [-0.974, -4.22, -0.121], [0.357, -3.106, 0.319], [-0.281, -4.216, 1.516], [2.486, 0.672, 0.398]]}